# Calculated heats of reaction (gas phase, 298.15 K, machine-learned potential, ±3 kJ/mol)

| reaction | type | ΔH (kJ/mol) | Gibbs energy of reaction (kJ/mol) |
| --- | --- | --- | --- |
| CC(Cc1ccccc1)CC1CC1 + ClCl -> CC(Cc1ccccc1Cl)CC1CC1 + Cl | chlorination of the aromatic ring | -126.0 | -122.2 |
| CC(Cc1ccccc1)CS(C)(=O)=O + C -> CCCc1ccccc1 + CCS(C)(=O)=O | exchange of groups with methane | 19.6 | 3.0 |
| CC(Cc1ccccc1)Cc1ccccc1 + ClCl -> CC(Cc1ccccc1)C(Cl)c1ccccc1 + Cl | chlorination of a saturated carbon | -127.1 | -122.7 |
| CC(Cc1ccccc1)S(C)(=O)=O + ClCl -> CS(=O)(=O)C(CCl)Cc1ccccc1 + Cl | chlorination of a saturated carbon | -112.2 | -109.6 |
| CC(Cl)CC(C)(C)C -> C=CCC(C)(C)C + Cl | loss of hydrogen chloride | 64.9 | 18.0 |
| CC(Cl)CN(C)C + C -> CC(C)Cl + CN(C)C | exchange of groups with methane | 12.6 | 7.5 |